Electron affinities of radicals (computed, gas phase, 298.15 K, ±2 kJ/mol)

radical: anion; electron affinity (kJ/mol)
C=CC1C(Cl)C[N]CC1S(N)(=O)=O: C=CC1C(Cl)C[N-]CC1S(N)(=O)=O; 169
C=CC1[C](S(N)(=O)=O)CNCC1Cl: C=CC1[C-](S(N)(=O)=O)CNCC1Cl; 221
C=CC1C(Cl)CNCC1S([NH])(=O)=O: C=CC1C(Cl)CNCC1S([NH-])(=O)=O; 339